**Reaction energies (computed, isolated molecules, 298.15 K, ±2 to 5 kJ/mol)**

{"reaction": "COC(=S)CC=O + ClCl (chlorine) ⇌ O=CCC(=S)OCCl + Cl (hydrogen chloride)", "type": "chlorination of a saturated carbon", "reaction_enthalpy_kj_per_mol": -113, "delta_g_kj_per_mol": -109}
{"reaction": "NCc1cccc(S(=O)(=O)NC[N+](=O)[O-])c1 + ClCl (chlorine) ⇌ NC(Cl)c1cccc(S(=O)(=O)NC[N+](=O)[O-])c1 + Cl (hydrogen chloride)", "type": "chlorination of a saturated carbon", "reaction_enthalpy_kj_per_mol": -141, "delta_g_kj_per_mol": -135}
{"reaction": "CN(CCc1ccccc1)C(=O)CCl + O[N+](=O)[O-] (nitric acid) ⇌ CN(CCc1ccccc1[N+](=O)[O-])C(=O)CCl + O (water)", "type": "nitration of the aromatic ring with nitric acid", "reaction_enthalpy_kj_per_mol": -119, "delta_g_kj_per_mol": -110}
{"reaction": "NCc1cc(Cc2ccccc2)cc(F)n1 + C (methane) ⇌ Cc1cc(F)nc(CN)c1 + Cc1ccccc1 (toluene)", "type": "exchange of groups with methane", "reaction_enthalpy_kj_per_mol": 10, "delta_g_kj_per_mol": -7}
{"reaction": "CC(CS(C)(=O)=O)c1ccccc1 + ClCl (chlorine) ⇌ CC(c1ccccc1)C(Cl)S(C)(=O)=O + Cl (hydrogen chloride)", "type": "chlorination of a saturated carbon", "reaction_enthalpy_kj_per_mol": -102, "delta_g_kj_per_mol": -100}
{"reaction": "FC(F)(F)c1ncc(Cc2cccc3ccccc23)n1C(F)(F)F + C (methane) ⇌ Cc1cccc2ccccc12 (1-methylnaphthalene) + Cc1cnc(C(F)(F)F)n1C(F)(F)F", "type": "exchange of groups with methane", "reaction_enthalpy_kj_per_mol": 9, "delta_g_kj_per_mol": -5}
{"reaction": "Fc1ccc(C2C=N2)cc1 + ClCl (chlorine) ⇌ Fc1ccc(C2(Cl)C=N2)cc1 + Cl (hydrogen chloride)", "type": "chlorination of a saturated carbon", "reaction_enthalpy_kj_per_mol": -124, "delta_g_kj_per_mol": -120}
{"reaction": "c1noc2c1CC1CCCCCCC1O2 + O[N+](=O)[O-] (nitric acid) ⇌ O=[N+]([O-])c1noc2c1CC1CCCCCCC1O2 + O (water)", "type": "nitration of the aromatic ring with nitric acid", "reaction_enthalpy_kj_per_mol": -100, "delta_g_kj_per_mol": -93}
{"reaction": "CC(C)c1ccc2cc(O)oc2c1 + O[N+](=O)[O-] (nitric acid) ⇌ CC(C)c1ccc2cc(O)oc2c1[N+](=O)[O-] + O (water)", "type": "nitration of the aromatic ring with nitric acid", "reaction_enthalpy_kj_per_mol": -102, "delta_g_kj_per_mol": -96}
{"reaction": "CN(C=CCN)CN + ClCl (chlorine) ⇌ NCC=CN(CN)CCl + Cl (hydrogen chloride)", "type": "chlorination of a saturated carbon", "reaction_enthalpy_kj_per_mol": -137, "delta_g_kj_per_mol": -134}
{"reaction": "CCCCOC=O + C (methane) ⇌ CCC (propane) + CCOC=O", "type": "exchange of groups with methane", "reaction_enthalpy_kj_per_mol": 11, "delta_g_kj_per_mol": 4}
{"reaction": "CN(CBr)C(=O)CC1CC1 + N (ammonia) ⇌ CN(CN)C(=O)CC1CC1 + Br (hydrogen bromide)", "type": "exchange of bromine for amino", "reaction_enthalpy_kj_per_mol": 19, "delta_g_kj_per_mol": 21}